# Calculated acidities (isolated molecules, 298.15 K, machine-learned potential, ±0.02 eV)

## CC(=O)c1ccc(C(N)=O)cc1C#N

ion formed                      atom  deprotonation enthalpy (eV)
CC(=O)c1ccc(C([NH-])=O)cc1C#N   N     14.743
[CH2-]C(=O)c1ccc(C(N)=O)cc1C#N  C     15.135

## CC(=O)c1ccc(CN)c(C#N)c1

ion formed                    atom  deprotonation enthalpy (eV)
[CH2-]C(=O)c1ccc(CN)c(C#N)c1  C     15.269

## CC(=O)c1ccc(CO)c(C(C)(C)C)c1

ion formed                         atom  deprotonation enthalpy (eV)
[CH2-]C(=O)c1ccc(CO)c(C(C)(C)C)c1  C     15.586
CC(=O)c1ccc(C[O-])c(C(C)(C)C)c1    O     15.637

## CC(=O)c1ccc(N)cc1C(C)C

ion formed                   atom  deprotonation enthalpy (eV)
CC(=O)c1ccc([NH-])cc1C(C)C   N     15.220
[CH2-]C(=O)c1ccc(N)cc1C(C)C  C     15.751

## CC(=O)c1ccc(N)cc1Cl

ion formed                atom  deprotonation enthalpy (eV)
CC(=O)c1ccc([NH-])cc1Cl   N     15.036
[CH2-]C(=O)c1ccc(N)cc1Cl  C     15.761

## CC(=O)c1ccc([N+](=O)[O-])c(C(F)(F)F)c1

ion formed                                   atom  deprotonation enthalpy (eV)
[CH2-]C(=O)c1ccc([N+](=O)[O-])c(C(F)(F)F)c1  C     14.974

## CC(C)(C)c1cc(C=O)ccc1S

ion formed                 atom  deprotonation enthalpy (eV)
CC(C)(C)c1cc(C=O)ccc1[S-]  S     14.172